Electron affinities of radicals (computed, gas phase, 298.15 K, ±2 kJ/mol):

radical: anion; electron affinity (kJ/mol)
- [O]Cc1cc2ccccc2cn1: [O-]Cc1cc2ccccc2cn1; 214.0